Calculated isomers (isolated molecules, 298.15 K, ±0.3 kcal/mol)

**C4H2F3N3O**

isomer: enthalpy above the lowest of these (kcal/mol)
FC(F)(F)Oc1ncncn1: 0.0
O=C(n1cnnc1)C(F)(F)F: 22.6
FC(F)(F)Oc1cnncn1: 28.2
FC(F)(F)Oc1nccnn1: 29.2
FC(F)(F)Oc1cncnn1: 31.3

**C14H28BN3O2**

OB(O)N1CC[C@@H](N[C@H]2CC[C@@H]3CCCCC[C@H]3N2)C1: 0.0
OB(O)N1CC[C@@H](N[C@@H]2CC[C@H]3CCCCC[C@@H]3N2)C1: 0.5
OB(O)N1CC[C@@H](N[C@@H]2CC[C@@H]3CCCCC[C@H]3N2)C1: 1.7
OB(O)N1CC[C@@H](N[C@@H]2CC[C@H]3CCCCC[C@H]3N2)C1: 7.4

**C15H18N4O3S**

C#C[C@@H]1NCCCO[C@@]1(Cn1nc2ccccc2n1)S(C)(=O)=O: 0.0
C#C[C@@H]1NCCCO[C@]1(Cn1nc2ccccc2n1)S(C)(=O)=O: 0.2